Calculated conformers (gas phase, atoms numbered as in the SMILES, hydrogens last, from a machine-learned potential, ±0.4 kJ/mol)

**C[C@H]1C[C@H](N)C[C@]2(Cc3cncnc3)CCCC[C@@H]2O1**

conformer: shape | energy above the lowest (kJ/mol)
1: C3-C4-N5-H28 -60°; C6-C7-C8-C9 180°; C7-C8-C9-C10 -85°; C6 on C7 axial; C8 on C7 equatorial; O20 on C19 equatorial | 0.0
2: C3-C4-N5-H28 51°; C6-C7-C8-C9 -61°; C7-C8-C9-C10 -95°; C6 on C7 axial; C8 on C7 equatorial; O20 on C19 equatorial | 1.7
3: C3-C4-N5-H28 177°; C6-C7-C8-C9 46°; C7-C8-C9-C10 -94°; C6 on C7 axial; C8 on C7 equatorial; O20 on C19 equatorial | 6.4
4: C3-C4-N5-H28 -177°; C6-C7-C8-C9 -59°; C7-C8-C9-C10 -91°; C6 on C7 equatorial; C8 on C7 axial; O20 on C19 axial | 7.9
5: C3-C4-N5-H28 -67°; C6-C7-C8-C9 44°; C7-C8-C9-C10 -94°; C6 on C7 axial; C8 on C7 equatorial; O20 on C19 equatorial | 10.0

**C[C@H]1C[C@@H](N)C[C@]2(Cc3cncnc3)CCCC[C@H]2O1**

1: C3-C4-N5-H28 -66°; C6-C7-C8-C9 -58°; C7-C8-C9-C10 -92°; C6 on C7 equatorial; C8 on C7 axial; O20 on C19 equatorial | 0.0
2: C3-C4-N5-H28 -44°; C6-C7-C8-C9 -81°; C7-C8-C9-C10 -109°; C6 on C7 equatorial; C8 on C7 axial; O20 on C19 equatorial | 7.2
3: C3-C4-N5-H28 -50°; C6-C7-C8-C9 -58°; C7-C8-C9-C10 -76°; C6 on C7 equatorial; C8 on C7 axial; O20 on C19 equatorial | 10.4
4: C3-C4-N5-H28 -170°; C6-C7-C8-C9 53°; C7-C8-C9-C10 82°; C6 on C7 equatorial; C8 on C7 axial; O20 on C19 equatorial | 19.1

**C1CSCN[C@H](CC[C@H]2CCNCO2)C1**

1: N5-C6-C7-C8 69°; C6-C7-C8-C9 -77°; C7-C8-C9-C10 -42°; C8 on C9 equatorial; hydrogen bond N5-H···O14 1.95 Å | 0.0
2: N5-C6-C7-C8 59°; C6-C7-C8-C9 180°; C7-C8-C9-C10 179°; C8 on C9 equatorial | 8.3
3: N5-C6-C7-C8 168°; C6-C7-C8-C9 -56°; C7-C8-C9-C10 -47°; C8 on C9 equatorial | 10.3
4: N5-C6-C7-C8 165°; C6-C7-C8-C9 -62°; C7-C8-C9-C10 -178°; C8 on C9 equatorial | 11.8
5: N5-C6-C7-C8 55°; C6-C7-C8-C9 61°; C7-C8-C9-C10 -88°; C8 on C9 equatorial | 14.3